Calculated conformers (isolated molecules, atoms numbered as in the SMILES, hydrogens last, machine-learned potential, ±0.1 kcal/mol)

**CC[C@](O)(CCC#N)OC**

conformer	shape	ΔE (kcal/mol)
1	C1-C2-C3-O4 -172°; C2-C3-O4-H16 -176°; C2-C3-C5-C6 -165°; C3-C5-C6-C7 -59°; C2-C3-O9-C10 -59°	0.00
2	C1-C2-C3-O4 67°; C2-C3-O4-H16 -177°; C2-C3-C5-C6 -163°; C3-C5-C6-C7 -59°; C2-C3-O9-C10 -58°	0.21
3	C1-C2-C3-O4 64°; C2-C3-O4-H16 53°; C2-C3-C5-C6 -61°; C3-C5-C6-C7 -174°; C2-C3-O9-C10 -179°	0.97
4	C1-C2-C3-O4 69°; C2-C3-O4-H16 -177°; C2-C3-C5-C6 -60°; C3-C5-C6-C7 -177°; C2-C3-O9-C10 -54°	0.98
5	C1-C2-C3-O4 -56°; C2-C3-O4-H16 50°; C2-C3-C5-C6 -66°; C3-C5-C6-C7 81°; C2-C3-O9-C10 -178°	1.61

**C#CCN1C[C@H](NCC)CC[C@]1(C)N(C)C**

conformer	shape	ΔE (kcal/mol)
1	C2-C3-N4-C5 58°; C5-C6-N7-C8 73°; C6-N7-C8-C9 170°; C11-C12-N14-C15 178°; C3 on N4 axial; N7 on C6 equatorial; C13 on C12 equatorial; N14 on C12 axial	0.00
2	C2-C3-N4-C5 -72°; C5-C6-N7-C8 179°; C6-N7-C8-C9 -66°; C11-C12-N14-C15 179°; C3 on N4 axial; N7 on C6 equatorial; C13 on C12 equatorial; N14 on C12 axial	0.05
3	C2-C3-N4-C5 -54°; C5-C6-N7-C8 157°; C6-N7-C8-C9 -72°; C11-C12-N14-C15 47°; C3 on N4 axial; N7 on C6 axial; C13 on C12 axial; N14 on C12 equatorial	1.91
4	C2-C3-N4-C5 74°; C5-C6-N7-C8 -66°; C6-N7-C8-C9 171°; C11-C12-N14-C15 70°; C3 on N4 equatorial; N7 on C6 axial; C13 on C12 axial; N14 on C12 equatorial	2.15
5	C2-C3-N4-C5 -53°; C5-C6-N7-C8 138°; C6-N7-C8-C9 71°; C11-C12-N14-C15 47°; C3 on N4 axial; N7 on C6 axial; C13 on C12 axial; N14 on C12 equatorial	2.69

**C#CCN1C[C@H](NCC)CC[C@@]1(C)N(C)C**

conformer	shape	ΔE (kcal/mol)
1	C2-C3-N4-C5 -72°; C5-C6-N7-C8 169°; C6-N7-C8-C9 -172°; C11-C12-N14-C15 59°; C3 on N4 equatorial; N7 on C6 equatorial; C13 on C12 axial; N14 on C12 equatorial	0.00
2	C2-C3-N4-C5 -71°; C5-C6-N7-C8 56°; C6-N7-C8-C9 66°; C11-C12-N14-C15 58°; C3 on N4 equatorial; N7 on C6 equatorial; C13 on C12 axial; N14 on C12 equatorial	0.79
3	C2-C3-N4-C5 -72°; C5-C6-N7-C8 -64°; C6-N7-C8-C9 176°; C11-C12-N14-C15 -70°; C3 on N4 equatorial; N7 on C6 equatorial; C13 on C12 axial; N14 on C12 equatorial	1.91
4	C2-C3-N4-C5 63°; C5-C6-N7-C8 67°; C6-N7-C8-C9 179°; C11-C12-N14-C15 -48°; C3 on N4 axial; N7 on C6 equatorial; C13 on C12 axial; N14 on C12 equatorial	3.07
5	C2-C3-N4-C5 61°; C5-C6-N7-C8 175°; C6-N7-C8-C9 -57°; C11-C12-N14-C15 -48°; C3 on N4 axial; N7 on C6 equatorial; C13 on C12 axial; N14 on C12 equatorial	3.48

**CO/N=C/c1cnn[nH]1**

conformer	shape	ΔE (kcal/mol)
1	C1-O2-N3-C4 -180°; N3-C4-C5-C6 180°	0.00
2	C1-O2-N3-C4 -180°; N3-C4-C5-C6 0°	2.78

**CO/N=C\c1cnn[nH]1**

conformer	shape	ΔE (kcal/mol)
1	C1-O2-N3-C4 -180°; N3-C4-C5-C6 180°; hydrogen bond N9-H···O2 2.12 Å	0.00
2	C1-O2-N3-C4 180°; N3-C4-C5-C6 0°	3.21

**CN(C)c1cnccc1S**

conformer	shape	ΔE (kcal/mol)
1	C1-N2-C4-C5 26°; C8-C9-S10-H20 -165°	0.00
2	C1-N2-C4-C5 -111°; C8-C9-S10-H20 -176°	6.18